**Conformers, computed (gas phase, atoms numbered as in the SMILES, hydrogens last, from a machine-learned potential, ±0.004 eV)**

**C(=N\c1nnno1)/N1CO[C@@H](C[C@H]2Cc3csnc3C2)C1**

conformer: shape | relative energy (eV)
1: C1-N2-C3-N4 7°; N2-C1-N8-C9 0°; O10-C11-C12-C13 -60°; C11-C12-C13-C14 177° | 0.000
2: C1-N2-C3-N4 -7°; N2-C1-N8-C9 -2°; O10-C11-C12-C13 -70°; C11-C12-C13-C14 68° | 0.013
3: C1-N2-C3-N4 6°; N2-C1-N8-C9 -174°; O10-C11-C12-C13 -70°; C11-C12-C13-C14 67° | 0.019
4: C1-N2-C3-N4 4°; N2-C1-N8-C9 -3°; O10-C11-C12-C13 179°; C11-C12-C13-C14 61° | 0.022
5: C1-N2-C3-N4 0°; N2-C1-N8-C9 -2°; O10-C11-C12-C13 -180°; C11-C12-C13-C14 61° | 0.022

**C(=N/c1nnns1)/[C@@H]1C[C@@H]2CCNC[C@H]2C1**

1: C1-N2-C3-N4 58°; N2-C1-C8-C9 -103°; C9 on C10 equatorial; C16 on C15 equatorial | 0.000
2: C1-N2-C3-N4 -57°; N2-C1-C8-C9 -134°; C9 on C10 equatorial; C16 on C15 equatorial | 0.019
3: C1-N2-C3-N4 64°; N2-C1-C8-C9 45°; C9 on C10 equatorial; C16 on C15 equatorial | 0.102
4: C1-N2-C3-N4 77°; N2-C1-C8-C9 60°; C9 on C10 equatorial; C16 on C15 equatorial | 0.113

**C(=N/c1nnns1)/[C@@H]1C[C@H]2CCNC[C@@H]2C1**

1: C1-N2-C3-N4 -59°; N2-C1-C8-C9 -139°; C9 on C10 equatorial; C16 on C15 equatorial | 0.000
2: C1-N2-C3-N4 58°; N2-C1-C8-C9 -111°; C9 on C10 equatorial; C16 on C15 equatorial | 0.020
3: C1-N2-C3-N4 60°; N2-C1-C8-C9 -113°; C9 on C10 equatorial; C16 on C15 equatorial | 0.021
4: C1-N2-C3-N4 58°; N2-C1-C8-C9 -108°; C9 on C10 equatorial; C16 on C15 equatorial | 0.041

**C(=N/c1nnns1)/[C@H]1C[C@H]2CCNC[C@H]2C1**

1: C1-N2-C3-N4 58°; N2-C1-C8-C9 141°; C9 on C10 equatorial; C16 on C15 axial | 0.000
2: C1-N2-C3-N4 58°; N2-C1-C8-C9 138°; C9 on C10 axial; C16 on C15 equatorial | 0.010
3: C1-N2-C3-N4 51°; N2-C1-C8-C9 58°; C9 on C10 equatorial; C16 on C15 axial | 0.055
4: C1-N2-C3-N4 65°; N2-C1-C8-C9 71°; C9 on C10 axial; C16 on C15 equatorial | 0.071

**C(=N\c1nnns1)/[C@@H]1C[C@@H]2CCNC[C@H]2C1**

1: C1-N2-C3-N4 -38°; N2-C1-C8-C9 -115°; C9 on C10 equatorial; C16 on C15 equatorial | 0.000
2: C1-N2-C3-N4 37°; N2-C1-C8-C9 -119°; C9 on C10 equatorial; C16 on C15 equatorial | 0.000
3: C1-N2-C3-N4 40°; N2-C1-C8-C9 116°; C9 on C10 equatorial; C16 on C15 equatorial | 0.002
4: C1-N2-C3-N4 -35°; N2-C1-C8-C9 119°; C9 on C10 equatorial; C16 on C15 equatorial | 0.012

**C(=N\c1nnns1)/[C@@H]1CCCSC1**

1: C1-N2-C3-N4 -38°; N2-C1-C8-C9 6°; C1 on C8 equatorial | 0.000
2: C1-N2-C3-N4 40°; N2-C1-C8-C9 -19°; C1 on C8 axial | 0.003
3: C1-N2-C3-N4 36°; N2-C1-C8-C9 -121°; C1 on C8 equatorial | 0.015
4: C1-N2-C3-N4 -43°; N2-C1-C8-C9 -97°; C1 on C8 axial | 0.041
5: C1-N2-C3-N4 42°; N2-C1-C8-C9 -8° | 0.180